## Computed conformers (isolated molecules, atoms numbered as in the SMILES, hydrogens last, machine-learned potential, ±0.4 kJ/mol)

### CC(=O)CC[C@](N)(C#N)[Si](C)(C)C

{"conformer": "1", "shape": "C1-C2-C4-C5 179°; C2-C4-C5-C6 175°; C4-C5-C6-N7 63°; C5-C6-N7-H21 -66°; C5-C6-Si10-C11 -55°", "delta_e_kj_per_mol": 0.0}
{"conformer": "2", "shape": "C1-C2-C4-C5 177°; C2-C4-C5-C6 -172°; C4-C5-C6-N7 179°; C5-C6-N7-H21 -173°; C5-C6-Si10-C11 81°", "delta_e_kj_per_mol": 3.0}
{"conformer": "3", "shape": "C1-C2-C4-C5 -171°; C2-C4-C5-C6 98°; C4-C5-C6-N7 171°; C5-C6-N7-H21 -175°; C5-C6-Si10-C11 71°", "delta_e_kj_per_mol": 3.5}
{"conformer": "4", "shape": "C1-C2-C4-C5 173°; C2-C4-C5-C6 -86°; C4-C5-C6-N7 54°; C5-C6-N7-H21 45°; C5-C6-Si10-C11 -72°", "delta_e_kj_per_mol": 3.6}
{"conformer": "5", "shape": "C1-C2-C4-C5 -178°; C2-C4-C5-C6 -176°; C4-C5-C6-N7 61°; C5-C6-N7-H21 -173°; C5-C6-Si10-C11 -179°", "delta_e_kj_per_mol": 5.9}

### CC(=O)CC[C@](N)([SiH3])C#N

{"conformer": "1", "shape": "C1-C2-C4-C5 172°; C2-C4-C5-C6 -79°; C4-C5-C6-N7 -171°; C5-C6-N7-H18 59°", "delta_e_kj_per_mol": 0.0}
{"conformer": "2", "shape": "C1-C2-C4-C5 -175°; C2-C4-C5-C6 87°; C4-C5-C6-N7 62°; C5-C6-N7-H18 62°", "delta_e_kj_per_mol": 1.7}
{"conformer": "3", "shape": "C1-C2-C4-C5 -178°; C2-C4-C5-C6 176°; C4-C5-C6-N7 -180°; C5-C6-N7-H18 55°", "delta_e_kj_per_mol": 1.8}
{"conformer": "4", "shape": "C1-C2-C4-C5 -179°; C2-C4-C5-C6 -175°; C4-C5-C6-N7 -63°; C5-C6-N7-H18 66°", "delta_e_kj_per_mol": 2.5}
{"conformer": "5", "shape": "C1-C2-C4-C5 -154°; C2-C4-C5-C6 86°; C4-C5-C6-N7 -164°; C5-C6-N7-H18 58°", "delta_e_kj_per_mol": 3.9}

### CC(=O)N[C@](C)(N)C#N

{"conformer": "1", "shape": "C1-C2-N4-C5 -178°; C2-N4-C5-C6 67°; N4-C5-N7-H17 -58°; hydrogen bond N7-H···O3 2.27 Å", "delta_e_kj_per_mol": 0.0}
{"conformer": "2", "shape": "C1-C2-N4-C5 172°; C2-N4-C5-C6 -180°; N4-C5-N7-H17 -55°; hydrogen bond N7-H···O3 2.22 Å", "delta_e_kj_per_mol": 0.2}
{"conformer": "3", "shape": "C1-C2-N4-C5 174°; C2-N4-C5-C6 -64°; N4-C5-N7-H17 -77°", "delta_e_kj_per_mol": 3.7}
{"conformer": "4", "shape": "C1-C2-N4-C5 172°; C2-N4-C5-C6 71°; N4-C5-N7-H17 67°; hydrogen bond N7-H···O3 2.25 Å", "delta_e_kj_per_mol": 7.1}
{"conformer": "5", "shape": "C1-C2-N4-C5 -170°; C2-N4-C5-C6 -65°; N4-C5-N7-H17 -62°", "delta_e_kj_per_mol": 12.1}

18
CC(=O)N[C@](C)(N)C#N conformer 1, 0.0 kJ/mol
C 0.403 0.713 2.599
C 0.657 0.387 1.149
O 1.785 0.265 0.699
N -0.454 0.230 0.379
C -0.371 -0.139 -1.047
C 0.162 -1.561 -1.208
N 0.422 0.763 -1.849
C -1.767 -0.085 -1.538
N -2.871 -0.047 -1.876
H -0.628 0.994 2.799
H 1.066 1.522 2.892
H 0.655 -0.162 3.195
H -1.360 0.331 0.799
H 1.181 -1.593 -0.833
H -0.453 -2.258 -0.644
H 0.151 -1.832 -2.260
H 0.060 1.705 -1.785
H 1.362 0.765 -1.471

18
CC(=O)N[C@](C)(N)C#N conformer 2, 0.2 kJ/mol
C 0.680 1.813 -1.984
C 0.841 1.003 -0.724
O 1.864 1.014 -0.065
N -0.242 0.251 -0.359
C -0.171 -0.711 0.743
C -1.538 -1.371 0.873
N 0.206 -0.136 2.010
C 0.827 -1.757 0.399
N 1.544 -2.610 0.090
H -0.347 1.846 -2.340
H 1.311 1.373 -2.754
H 1.035 2.822 -1.796
H -0.996 0.150 -1.016
H -2.272 -0.613 1.142
H -1.833 -1.842 -0.063
H -1.499 -2.124 1.653
H 1.086 0.353 1.902
H -0.496 0.539 2.288

18
CC(=O)N[C@](C)(N)C#N conformer 3, 3.7 kJ/mol
C -0.167 -0.319 2.787
C -0.398 0.256 1.413
O -1.255 1.088 1.183
N 0.423 -0.221 0.432
C 0.267 0.129 -0.969
C -1.055 -0.364 -1.545
N 1.369 -0.529 -1.654
C 0.357 1.607 -1.118
N 0.507 2.733 -1.335
H -0.186 0.493 3.507
H 0.773 -0.860 2.868
H -0.989 -0.994 3.021
H 1.023 -1.008 0.605
H -1.146 -0.062 -2.587
H -1.880 0.059 -0.980
H -1.072 -1.450 -1.477
H 2.232 -0.023 -1.500
H 1.197 -0.535 -2.650

18
CC(=O)N[C@](C)(N)C#N conformer 4, 7.1 kJ/mol
C -0.306 2.608 -0.914
C -0.575 1.170 -0.559
O -1.661 0.647 -0.740
N 0.482 0.492 -0.026
C 0.319 -0.849 0.533
C 0.079 -1.866 -0.587
N -0.709 -0.821 1.566
C 1.602 -1.178 1.193
N 2.612 -1.447 1.686
H -0.677 2.790 -1.919
H -0.868 3.240 -0.230
H 0.748 2.871 -0.861
H 1.270 1.029 0.291
H 0.002 -2.864 -0.158
H 0.901 -1.851 -1.299
H -0.849 -1.615 -1.093
H -1.594 -0.628 1.109
H -0.775 -1.729 2.008